# Computed conformers (isolated molecules, atoms numbered as in the SMILES, hydrogens last, ±0.1 kcal/mol)

## O=C(O)CC/C(=N\O)C1CC1

conformer: shape, relative energy (kcal/mol)
1: O1-C2-O3-H12 0°; O1-C2-C4-C5 -8°; C2-C4-C5-C6 -70°; C4-C5-C6-N7 -72°; C6-N7-O8-H17 -179°, 0.00
2: O1-C2-O3-H12 -1°; O1-C2-C4-C5 -23°; C2-C4-C5-C6 -74°; C4-C5-C6-N7 -80°; C6-N7-O8-H17 -177°, 0.67
3: O1-C2-O3-H12 0°; O1-C2-C4-C5 -1°; C2-C4-C5-C6 -178°; C4-C5-C6-N7 -78°; C6-N7-O8-H17 -179°, 0.87
4: O1-C2-O3-H12 1°; O1-C2-C4-C5 -120°; C2-C4-C5-C6 63°; C4-C5-C6-N7 78°; C6-N7-O8-H17 179°, 1.16
5: O1-C2-O3-H12 -1°; O1-C2-C4-C5 -18°; C2-C4-C5-C6 -68°; C4-C5-C6-N7 162°; C6-N7-O8-H17 -178°, 1.45

## NC[C@@H](CF)c1ccc(F)cc1

1: H13-N1-C2-C3 165°; N1-C2-C3-C4 -66°; C2-C3-C4-F5 -65°; C2-C3-C6-C7 92°, 0.00
2: H13-N1-C2-C3 -63°; N1-C2-C3-C4 178°; C2-C3-C4-F5 -60°; C2-C3-C6-C7 125°, 0.26
3: H13-N1-C2-C3 160°; N1-C2-C3-C4 53°; C2-C3-C4-F5 51°; C2-C3-C6-C7 110°, 0.35
4: H13-N1-C2-C3 -61°; N1-C2-C3-C4 179°; C2-C3-C4-F5 -173°; C2-C3-C6-C7 128°, 1.07
5: H13-N1-C2-C3 -65°; N1-C2-C3-C4 79°; C2-C3-C4-F5 -57°; C2-C3-C6-C7 -57°, 1.12

## CC(=O)Oc1ccc(-c2cccs2)cc1

1: C1-C2-O4-C5 179°; C2-O4-C5-C6 -56°; C7-C8-C9-C10 30°, 0.00
2: C1-C2-O4-C5 180°; C2-O4-C5-C6 -126°; C7-C8-C9-C10 -30°, 0.07
3: C1-C2-O4-C5 0°; C2-O4-C5-C6 92°; C7-C8-C9-C10 153°, 3.81
4: C1-C2-O4-C5 0°; C2-O4-C5-C6 -94°; C7-C8-C9-C10 96°, 6.17